# Computed tautomeric equilibria (isolated molecules, 298.15 K, machine-learned potential, ±0.016 eV)

tautomer A: tautomer B | ΔH (A to B) (eV) | ΔG (A to B) (eV)
CC(=O)CCCC#N: CC(O)=CCCC#N | 0.501 | 0.520
CC(=O)CCCC#N: C=C(O)CCCC#N | 0.518 | 0.546
CC(=O)CCCC(N)=O: CC(O)=CCCC(=N)O | 1.024 | 1.037
CC(=O)CCCC(N)=O: C=C(O)CCC=C(N)O | 1.535 | 1.546
CC(=O)CCCC(N)=O: C=C(O)CCCC(=N)O | 1.030 | 1.042
CC(=O)CCCC(N)=O: CC(O)=CCC=C(N)O | 1.450 | 1.459
CC(=O)CCCC1CC1: CC(O)=CCCC1CC1 | 0.408 | 0.451
CC(=O)CCCC1CC1: C=C(O)CCCC1CC1 | 0.516 | 0.541
CC(=O)CCCCCl: CC(O)=CCCCCl | 0.350 | 0.383
CC(=O)CCCCCl: C=C(O)CCCCCl | 0.492 | 0.522
CC(=O)CCCCO: CC(O)=CCCCO | 0.487 | 0.504
CC(=O)CCCCO: C=C(O)CCCCO | 0.622 | 0.651
CC(=O)CCCCl: CC(O)=CCCCl | 0.463 | 0.493
CC(=O)CCCCl: C=C(O)CCCCl | 0.519 | 0.548